A relaxed molecule: calculated positions (nm); atoms in the order of the SMILES, hydrogens last

atom,x (nm),y (nm),z (nm)
N1,0.1478,-0.4982,0.2355
C2,0.1122,-0.4017,0.1824
C3,0.0680,-0.2819,0.1169
C4,0.1510,-0.2185,0.0243
C5,0.1077,-0.1030,-0.0386
C6,-0.0178,-0.0498,-0.0094
C7,-0.0622,0.0809,-0.0732
O8,-0.2023,0.0880,-0.0645
C9,-0.0200,0.0834,-0.2157
N10,0.0153,0.0917,-0.3256
C11,0.0060,0.1980,0.0000
C12,-0.0147,0.3323,-0.0653
F13,0.0410,0.4286,0.0114
F14,-0.1487,0.3604,-0.0735
C15,-0.1005,-0.1133,0.0826
C16,-0.0579,-0.2293,0.1457
H17,0.2481,-0.2603,0.0018
H18,0.1715,-0.0552,-0.1118
H19,-0.2296,0.1783,-0.0838
H20,-0.0337,0.2014,0.1014
H21,0.1133,0.1800,0.0052
H22,0.0259,0.3400,-0.1661
H23,-0.1983,-0.0726,0.1035
H24,-0.1217,-0.2795,0.2169

Bonds of each atom but hydrogen, with their lengths:
N1: C2 0.1158
C2: N1 0.1158, C3 0.1435
C3: C2 0.1435, C4 0.1396, C16 0.1395
C4: C3 0.1396, C5 0.1385, H17 0.1081
C5: C4 0.1385, C6 0.1394, H18 0.1082
C6: C5 0.1394, C7 0.1521, C15 0.1391
C7: C6 0.1521, O8 0.1405, C9 0.1486, C11 0.1540
O8: C7 0.1405, H19 0.0963
C9: C7 0.1486, N10 0.1157
N10: C9 0.1157
C11: C7 0.1540, C12 0.1508, H20 0.1089, H21 0.1089
C12: C11 0.1508, F13 0.1351, F14 0.1372, H22 0.1089
F13: C12 0.1351
F14: C12 0.1372
C15: C6 0.1391, C16 0.1388, H23 0.1080
C16: C3 0.1395, C15 0.1388, H24 0.1080

Triple bonds: N1#C2, C9#N10
Aromatic bonds: C3:C4, C3:C16, C4:C5, C5:C6, C6:C15, C15:C16

SMILES: N#Cc1ccc([C@](O)(C#N)CC(F)F)cc1